Reaction energies (computed, gas phase, 298.15 K, from a machine-learned potential, ±3 kJ/mol)

reaction	type	ΔH (kJ/mol)	Gibbs energy of reaction (kJ/mol)	log10 K
C=CC(O)c1ccccc1 + C -> C=CCO + Cc1ccccc1	exchange of groups with methane	21.9	9.6	-1.7
C=CC(O)c1ccccc1 + Br -> CC(Br)C(O)c1ccccc1	addition of hydrogen bromide to the C=C bond	-90.7	-44.0	7.7
C=CC(O)c1ccccc1 + O[N+](=O)[O-] -> C=CC(O)c1ccc([N+](=O)[O-])cc1 + O	nitration of the aromatic ring with nitric acid	-130.3	-124.6	21.8
C=CC(O)c1ccccc1 -> C=CC(=O)c1ccccc1 + [H][H]	loss of hydrogen from the alcohol	49.8	13.1	-2.3
C=CC(O)c1ccccc1 + O -> CC(O)C(O)c1ccccc1	addition of water to the C=C bond	-66.1	-18.2	3.2
C=CC(O)c1ccccc1 + C -> C=CC + OCc1ccccc1	exchange of groups with methane	22.0	11.7	-2.1
C=CC(O)c1ccccc1 + O[N+](=O)[O-] -> C=CC(O)c1ccccc1[N+](=O)[O-] + O	nitration of the aromatic ring with nitric acid	-116.9	-107.6	18.8
C=CC(O)c1ccccc1 + C=CC=C -> OC(c1ccccc1)C1CC=CCC1	Diels-Alder reaction with 1,3-butadiene	-173.6	-111.3	19.5